## Enthalpies of isomers (calculated, gas phase, 298.15 K)

### C15H24N4O2S (±1.3 kJ/mol)

isomer                                                      relative enthalpy (kJ/mol)
O=S(=O)(c1ncn[nH]1)[C@@H]1CCC[C@H]2NCC[C@@]23CCCC[C@@H]13   0
O=S(=O)(c1ncn[nH]1)[C@@H]1CCC[C@@H]2NCC[C@@]23CCCC[C@@H]13  1
O=S(=O)(c1ncn[nH]1)[C@@H]1CCC[C@@H]2NCC[C@]23CCCC[C@H]13    9
O=S(=O)(c1ncn[nH]1)[C@@H]1CCC[C@@H]2NCC[C@]23CCCC[C@@H]13   25

### C3H8N2O5S (±2 kJ/mol)

isomer                        relative enthalpy (kJ/mol)
NS(=O)(=O)[C@@H]1COC(O)(O)N1  0
O=[N+]([O-])CNS(=O)(=O)CCO    306
O=[N+]([O-])CS(=O)(=O)NCCO    330
COCS(=O)(=O)NC[N+](=O)[O-]    357
COCNS(=O)(=O)C[N+](=O)[O-]    362

### C5H9F3O3S (±0.9 kJ/mol)

isomer                          relative enthalpy (kJ/mol)
C[S@@](=O)C[C@H](CO)OC(F)(F)F   0
C[S@@](=O)C[C@@H](CO)OC(F)(F)F  4